One bond to hydrogen stretched or pressed: calculated positions (Å) and forces (eV/Å, ±0.009); atoms in the order of the SMILES, hydrogens last

molecule                             bond     relaxed length (Å)  length (Å)  force on H, away from its neighbour (eV/Å)  energy above the relaxed shape (eV)
O=CCC[C@@H](Cl)C1CCC1                C2–H11   1.105               1.215       -2.359                                      0.146
C#C[C@@H]1C=CCC[C@@H]1c1ccc(C#N)cc1  C10–H26  1.080               1.188       -2.825                                      0.170
CP(C)CSC(=O)CCO                      C8–H20   1.093               1.202       -2.627                                      0.161
C=CCC[C@@H](Br)C(C)C                 C5–H17   1.089               0.957       6.443                                       0.371
CC(=O)/C=C\OCC1CC1                   C5–H15   1.085               0.999       3.815                                       0.152
S[C@@H]1C[C@@H]1/C=C/Oc1ccccc1       C6–H20   1.084               1.410       -4.623                                      1.022

## O=CCC[C@@H](Cl)C1CCC1

23
positions, forces
O 3.325 2.329 0.622 -0.295 0.196 -0.119
C 2.244 2.749 0.289 0.130 1.877 -0.732
C 0.963 1.974 0.393 -0.070 0.114 -0.065
C 1.153 0.596 0.997 0.019 -0.013 0.020
C -0.126 -0.213 1.139 0.002 -0.007 0.010
Cl -1.259 0.603 2.284 0.005 0.003 -0.007
C -0.846 -0.482 -0.156 0.020 -0.011 0.024
C -1.985 -1.523 -0.166 0.013 -0.014 -0.011
C -1.456 -2.020 -1.530 -0.020 0.017 -0.011
C -0.104 -1.351 -1.200 0.015 -0.027 -0.002
H 2.138 3.868 -0.173 0.166 -2.177 0.895
H 0.538 1.926 -0.615 0.018 0.009 0.013
H 0.259 2.572 0.980 0.017 -0.006 -0.009
H 1.627 0.693 1.973 0.002 -0.006 -0.002
H 1.841 0.018 0.375 0.004 -0.005 0.002
H 0.107 -1.163 1.621 -0.003 0.018 -0.004
H -1.187 0.451 -0.604 -0.008 0.017 -0.009
H -3.006 -1.156 -0.111 -0.006 -0.001 0.006
H -1.830 -2.267 0.617 -0.006 0.007 -0.007
H -1.457 -3.091 -1.716 -0.001 -0.001 -0.002
H -1.955 -1.515 -2.356 0.009 -0.007 0.014
H 0.435 -0.846 -1.999 -0.003 0.003 0.001
H 0.571 -2.053 -0.706 -0.008 0.014 -0.005

## C#C[C@@H]1C=CCC[C@@H]1c1ccc(C#N)cc1

29
positions, forces
C -2.285 -1.366 -1.518 0.015 0.000 0.015
C -1.520 -1.464 -0.591 -0.039 0.001 -0.028
C -0.609 -1.573 0.552 0.047 0.000 -0.006
C -1.344 -2.103 1.762 -0.017 0.021 0.023
C -1.656 -1.345 2.814 -0.005 -0.050 -0.020
C -1.348 0.120 2.905 0.016 0.009 0.034
C -0.935 0.697 1.557 -0.014 0.010 -0.026
C 0.077 -0.226 0.887 -0.024 -0.003 0.009
C 0.768 0.359 -0.317 -0.122 0.020 0.041
C 0.149 1.294 -1.147 -2.391 0.830 0.523
C 0.802 1.798 -2.263 -0.102 0.055 -0.004
C 2.093 1.365 -2.567 -0.012 -0.040 0.061
C 2.772 1.887 -3.716 0.049 0.042 -0.088
N 3.321 2.311 -4.644 -0.038 -0.030 0.063
C 2.725 0.427 -1.749 0.007 -0.004 -0.013
C 2.060 -0.065 -0.636 0.007 0.027 -0.028
H -2.952 -1.287 -2.340 0.003 -0.002 0.003
H 0.172 -2.289 0.278 -0.008 0.006 0.004
H -1.626 -3.148 1.738 0.003 0.007 0.003
H -2.164 -1.802 3.654 0.005 0.008 -0.004
H -2.221 0.650 3.291 0.007 -0.002 -0.003
H -0.551 0.276 3.639 -0.015 0.000 -0.009
H -1.816 0.791 0.917 0.017 -0.009 0.025
H -0.512 1.695 1.680 -0.004 -0.005 0.002
H 0.850 -0.465 1.624 0.009 -0.007 0.007
H -0.952 1.667 -0.903 2.618 -0.883 -0.591
H 0.320 2.525 -2.900 0.002 -0.004 -0.001
H 3.726 0.096 -1.986 -0.007 0.003 0.004
H 2.554 -0.787 0.002 -0.006 0.001 0.005

## CP(C)CSC(=O)CCO

23
positions, forces
C -0.647 3.229 -0.937 -0.018 -0.015 -0.001
P -1.304 1.894 -2.011 0.012 -0.004 0.007
C -2.902 1.563 -1.171 -0.007 -0.004 -0.027
C -0.300 0.456 -1.438 -0.008 -0.004 -0.018
S -0.299 0.171 0.346 -0.013 0.002 0.018
C 0.852 -1.169 0.431 0.046 0.096 0.088
O 1.363 -1.656 -0.552 0.018 -0.030 -0.015
C 1.145 -1.633 1.841 1.330 1.608 1.005
C 1.869 -2.969 1.854 0.124 0.099 0.058
O 3.157 -2.882 1.284 -0.016 -0.026 0.013
H 0.387 3.436 -1.208 0.015 0.003 -0.004
H -1.228 4.132 -1.118 -0.001 0.010 -0.002
H -0.694 2.984 0.124 -0.003 0.001 0.003
H -3.342 0.653 -1.577 0.004 0.017 0.008
H -3.580 2.389 -1.387 -0.001 -0.007 0.002
H -2.803 1.460 -0.091 0.003 -0.003 0.018
H -0.672 -0.442 -1.931 0.001 0.000 -0.005
H 0.730 0.601 -1.762 0.002 0.000 0.004
H 0.208 -1.688 2.399 0.052 0.074 0.044
H 1.827 -0.794 2.366 -1.495 -1.824 -1.157
H 2.008 -3.293 2.884 -0.014 -0.005 -0.012
H 1.264 -3.722 1.341 -0.029 0.009 -0.012
H 3.023 -2.645 0.361 0.000 0.003 -0.015

## C=CCC[C@@H](Br)C(C)C

24
positions, forces
C -1.678 -2.021 2.279 0.017 -0.002 0.022
C -1.605 -0.693 2.192 0.017 0.005 0.015
C -2.074 0.104 1.016 0.022 0.023 -0.011
C -0.923 0.805 0.290 -0.049 0.090 -0.068
C 0.099 -0.146 -0.306 -1.353 4.524 -4.043
Br -0.740 -1.143 -1.786 -0.012 -0.003 -0.013
C 1.391 0.525 -0.761 -0.006 0.110 -0.059
C 1.183 1.615 -1.804 0.030 0.040 0.040
C 2.428 -0.487 -1.229 -0.004 -0.037 -0.013
H -2.108 -2.608 1.478 -0.009 -0.007 -0.011
H -1.316 -2.551 3.148 -0.003 0.006 -0.012
H -1.160 -0.134 3.011 -0.006 -0.013 -0.015
H -2.605 -0.545 0.320 -0.006 -0.004 -0.007
H -2.780 0.867 1.352 -0.001 -0.006 -0.003
H -0.388 1.446 0.999 -0.008 -0.001 0.000
H -1.324 1.453 -0.490 0.001 0.010 0.026
H 0.307 -0.838 0.322 1.388 -4.707 4.176
H 1.774 0.996 0.153 -0.009 -0.004 -0.015
H 0.747 1.198 -2.711 -0.005 -0.015 -0.017
H 0.528 2.407 -1.443 0.012 -0.016 -0.011
H 2.140 2.067 -2.065 -0.017 -0.003 -0.001
H 3.389 0.001 -1.387 -0.005 0.004 0.007
H 2.565 -1.283 -0.496 0.005 0.000 0.000
H 2.122 -0.945 -2.169 0.001 0.005 0.012

## CC(=O)/C=C\OCC1CC1

22
positions, forces
C -0.458 -1.968 2.430 -0.030 0.001 0.013
C -0.462 -0.592 3.042 0.000 0.032 0.034
O -0.906 -0.404 4.163 0.012 -0.012 -0.029
C 0.076 0.552 2.284 -0.034 -0.103 0.031
C 0.591 0.562 1.046 -1.159 -3.114 1.488
O 0.761 -0.529 0.276 -0.031 -0.125 -0.013
C 1.041 -0.264 -1.101 0.024 0.041 0.045
C -0.197 0.050 -1.879 -0.009 -0.004 -0.012
C -0.692 1.467 -1.963 0.021 -0.021 -0.010
C -0.055 0.820 -3.161 -0.015 0.000 0.011
H 0.560 -2.272 2.192 0.002 -0.003 -0.006
H -1.011 -1.964 1.492 0.008 -0.001 0.000
H -0.909 -2.662 3.133 0.012 0.005 -0.004
H 0.040 1.497 2.805 -0.001 0.015 0.006
H 0.908 1.420 0.644 1.199 3.275 -1.547
H 1.759 0.559 -1.177 -0.007 -0.002 -0.017
H 1.516 -1.170 -1.470 0.006 -0.009 0.000
H -0.950 -0.725 -1.859 0.005 0.007 0.004
H -0.127 2.232 -1.453 0.013 0.007 0.008
H -1.758 1.625 -1.978 -0.023 0.007 0.002
H -0.687 0.541 -3.990 0.000 0.003 0.001
H 0.936 1.149 -3.437 0.009 0.002 -0.003

## S[C@@H]1C[C@@H]1/C=C/Oc1ccccc1

25
positions, forces
S -1.115 -3.851 -2.650 0.021 -0.001 -0.002
C -2.115 -3.332 -1.275 -0.023 0.018 0.011
C -3.031 -2.161 -1.498 0.033 0.002 -0.028
C -1.863 -2.019 -0.558 -0.037 -0.034 0.001
C -0.722 -1.159 -0.910 -0.160 -0.101 0.369
C -0.001 -0.533 0.016 -0.474 -0.021 3.787
O 1.122 0.178 -0.323 -0.341 -0.258 0.379
C 1.402 1.292 0.426 -0.004 0.141 0.044
C 0.423 2.021 1.092 -0.028 -0.015 -0.020
C 0.793 3.154 1.811 -0.002 -0.004 -0.001
C 2.118 3.561 1.859 0.033 0.019 0.003
C 3.086 2.829 1.175 0.006 -0.011 -0.003
C 2.734 1.693 0.460 0.011 0.003 -0.002
H 0.003 -4.113 -1.959 -0.011 0.001 -0.009
H -2.500 -4.136 -0.665 0.003 -0.003 -0.001
H -2.948 -1.656 -2.449 -0.009 -0.009 0.017
H -4.026 -2.212 -1.084 -0.008 0.004 0.000
H -2.100 -2.049 0.498 0.032 0.017 -0.028
H -0.452 -1.052 -1.952 0.035 0.055 0.019
H -0.276 -0.605 1.397 0.906 0.201 -4.529
H -0.614 1.723 1.032 0.032 0.002 -0.002
H 0.033 3.721 2.329 -0.008 0.004 0.000
H 2.397 4.443 2.418 0.001 -0.011 -0.006
H 4.121 3.139 1.202 -0.009 0.000 -0.001
H 3.470 1.108 -0.072 0.003 0.001 0.002